Bond dissociation enthalpies, computed (isolated molecules, 298.15 K, some bonds left out, ±0.4 kcal/mol)

C#CC=CCS(C)(=O)=O

| bond | radicals formed | bond dissociation enthalpy (kcal/mol) |
| --- | --- | --- |
| C-C | [C]#C + [CH]=CCS(C)(=O)=O | 139.7 |
| C-H | [C]#CC=CCS(C)(=O)=O + [H] | 131.1 |
| C-H | C#CC=[C]CS(C)(=O)=O + [H] | 112.6 |
| C-C | [CH]=CC#C + [CH2]S(C)(=O)=O | 107.9 |
| C-H | C#CC=CCS([CH2])(=O)=O + [H] | 104.5 |
| C-H | C#C[C]=CCS(C)(=O)=O + [H] | 103.2 |
| C-H | C#CC=C[CH]S(C)(=O)=O + [H] | 85.1 |
| C-S | C#CC=CC[S](=O)=O + [CH3] | 73.0 |
| C-S | C#CC=C[CH2] + C[S](=O)=O | 54.8 |

FC(F)(F)C1=CCCC1

| bond | radicals formed | bond dissociation enthalpy (kcal/mol) |
| --- | --- | --- |
| C-F | [F] + F[C](F)C1=CCCC1 | 117.1 |
| C-H | FC(F)(F)C1=[C]CCC1 + [H] | 115.4 |
| C-C | F[C](F)F + [C]1=CCCC1 | 114.0 |
| C-H | FC(F)(F)C1=CC[CH]C1 + [H] | 97.0 |
| C-H | FC(F)(F)C1=CCC[CH]1 + [H] | 86.4 |
| C-H | FC(F)(F)C1=C[CH]CC1 + [H] | 84.2 |

NC(CO)CC=O

| bond | radicals formed | bond dissociation enthalpy (kcal/mol) |
| --- | --- | --- |
| O-H | NC(C[O])CC=O + [H] | 106.5 |
| N-H | [NH]C(CO)CC=O + [H] | 100.8 |
| C-O | [CH2]C(N)CC=O + [OH] | 96.2 |
| C-H | NC([CH]O)CC=O + [H] | 93.5 |
| C-H | NC([CH]C=O)CO + [H] | 92.0 |
| C-H | N[C](CO)CC=O + [H] | 91.9 |
| C-H | NC(CO)C[C]=O + [H] | 89.3 |
| C-N | [NH2] + O=CC[CH]CO | 87.5 |
| C-C | [CH2]C(N)CO + [CH]=O | 84.2 |
| C-C | N[CH]CC=O + [CH2]O | 81.3 |
| C-C | N[CH]CO + [CH2]C=O | 78.0 |

O=NOCCO

| bond | radicals formed | bond dissociation enthalpy (kcal/mol) |
| --- | --- | --- |
| O-H | [O]CCON=O + [H] | 106.7 |
| C-O | [CH2]CON=O + [OH] | 95.3 |
| C-H | O=NOC[CH]O + [H] | 95.3 |
| C-C | [CH2]ON=O + [CH2]O | 85.3 |
| C-O | [O]N=O + [CH2]CO | 60.6 |
| N-O | [N]=O + [O]CCO | 41.1 |

CCC(Cl)CC

| bond | radicals formed | bond dissociation enthalpy (kcal/mol) |
| --- | --- | --- |
| C-H | [CH2]CC(Cl)CC + [H] | 101.7 |
| C-H | C[CH]C(Cl)CC + [H] | 97.8 |
| C-H | CC[C](Cl)CC + [H] | 96.9 |
| C-C | [CH3] + [CH2]C(Cl)CC | 89.7 |
| C-C | [CH2]C + CC[CH]Cl | 88.1 |
| C-Cl | CC[CH]CC + [Cl] | 86.1 |

C=Cc1ncns1

| bond | radicals formed | bond dissociation enthalpy (kcal/mol) |
| --- | --- | --- |
| C-C | [CH]=C + [c]1ncns1 | 118.1 |
| C-H | C=Cc1n[c]ns1 + [H] | 113.5 |
| C-H | [CH]=Cc1ncns1 + [H] | 111.6 |
| C-H | C=[C]c1ncns1 + [H] | 104.9 |

OCC1CC1CCl

| bond | radicals formed | bond dissociation enthalpy (kcal/mol) |
| --- | --- | --- |
| C-H | OCC1[CH]C1CCl + [H] | 109.2 |
| C-H | OC[C]1CC1CCl + [H] | 107.2 |
| C-H | OCC1C[C]1CCl + [H] | 106.9 |
| O-H | [O]CC1CC1CCl + [H] | 105.4 |
| C-C | OCC1[CH]C1 + [CH2]Cl | 98.4 |
| C-C | [CH2]O + ClCC1[CH]C1 | 96.9 |
| C-H | OCC1CC1[CH]Cl + [H] | 96.6 |
| C-H | O[CH]C1CC1CCl + [H] | 94.7 |
| C-O | [OH] + [CH2]C1CC1CCl | 92.4 |
| C-Cl | [CH2]C1CC1CO + [Cl] | 82.6 |

CC(=O)CC(C)S

| bond | radicals formed | bond dissociation enthalpy (kcal/mol) |
| --- | --- | --- |
| C-H | [CH2]C(S)CC(C)=O + [H] | 101.5 |
| C-H | [CH2]C(=O)CC(C)S + [H] | 96.4 |
| C-H | C[C](S)CC(C)=O + [H] | 93.5 |
| C-H | CC(=O)[CH]C(C)S + [H] | 91.4 |
| S-H | CC(=O)CC(C)[S] + [H] | 88.3 |
| C-C | [CH3] + CC(S)C[C]=O | 85.4 |
| C-C | CC(=O)C[CH]S + [CH3] | 85.2 |
| C-C | C[C]=O + [CH2]C(C)S | 83.5 |
| C-C | [CH2]C(C)=O + C[CH]S | 78.8 |
| C-S | C[CH]CC(C)=O + [SH] | 74.8 |